Conformers (computed, gas phase, atoms numbered as in the SMILES, hydrogens last, ±0.1 kcal/mol):

CC(C)(C)c1ccc(S(C)(=O)=O)nc1

conformer: shape, ΔE (kcal/mol)
- 1: C1-C2-C5-C6 1°; C7-C8-S9-C10 -132°, 0.00
- 2: C1-C2-C5-C6 179°; C7-C8-S9-C10 134°, 0.04
- 3: C1-C2-C5-C6 0°; C7-C8-S9-C10 180°, 0.90

CC(C)(C)c1ccc(S)cn1

- 1: C1-C2-C5-C6 0°; C7-C8-S9-H23 -37°, 0.00
- 2: C1-C2-C5-C6 -61°; C7-C8-S9-H23 13°, 0.85

CC(C)(C)c1ccc(S)nc1

- 1: C1-C2-C5-C6 59°; C7-C8-S9-H23 179°, 0.00
- 2: C1-C2-C5-C6 0°; C7-C8-S9-H23 -180°, 0.18

CC(C)c1ccc(-c2ccccc2)cn1

- 1: C1-C2-C4-C5 113°; C6-C7-C8-C9 140°, 0.00
- 2: C1-C2-C4-C5 68°; C6-C7-C8-C9 -141°, 0.82

CC(C)c1ccc(C#N)cn1

- 1: C1-C2-C4-C5 119°, 0.00
- 2: C1-C2-C4-C5 62°, 0.81

CC(C)c1ccc(C(=O)O)nc1

- 1: C1-C2-C4-C5 -62°; C6-C7-C8-O9 0°; C7-C8-O10-H22 0°; hydrogen bond O10-H···N11 1.98 Å, 0.00
- 2: C1-C2-C4-C5 -81°; C6-C7-C8-O9 0°; C7-C8-O10-H22 0°; hydrogen bond O10-H···N11 1.98 Å, 0.60
- 3: C1-C2-C4-C5 62°; C6-C7-C8-O9 1°; C7-C8-O10-H22 180°, 3.86
- 4: C1-C2-C4-C5 62°; C6-C7-C8-O9 -180°; C7-C8-O10-H22 -180°, 5.19